Bond strengths of CS(=O)(=O)COC(=O)NCS, calculated (gas phase, 298.15 K, machine-learned potential, ±2 kJ/mol)

bond	radicals formed	bond dissociation enthalpy (kJ/mol)
C-S	C[S](=O)=O + [CH2]OC(=O)NCS	281.6
C-S	[CH2]NC(=O)OCS(C)(=O)=O + [SH]	289.2
C-S	[CH3] + O=C(NCS)OC[S](=O)=O	300.9
S-H	CS(=O)(=O)COC(=O)NC[S] + [H]	369.4
C-O	[CH2]S(C)(=O)=O + [O]C(=O)NCS	372.7
C-N	CS(=O)(=O)COC([NH])=O + [CH2]S	384.9
C-H	CS(=O)(=O)COC(=O)N[CH]S + [H]	387.7
C-H	CS(=O)(=O)[CH]OC(=O)NCS + [H]	415.1
C-O	CS(=O)(=O)C[O] + O=[C]NCS	420.5
C-N	CS(=O)(=O)CO[C]=O + [NH]CS	433.1
C-H	[CH2]S(=O)(=O)COC(=O)NCS + [H]	436.3
N-H	CS(=O)(=O)COC(=O)[N]CS + [H]	456.2